Conformers, calculated (gas phase, atoms numbered as in the SMILES, hydrogens last, ±0.1 kcal/mol):

C1C[C@@H]2CCC[C@]23NCC[C@@H]3C1:

| conformer | shape | relative energy (kcal/mol) |
| --- | --- | --- |
| 1 | C4 on C3 equatorial; C6 on C7 equatorial; N8 on C7 axial; C10 on C11 equatorial | 0.00 |
| 2 | differs in other angles | 2.23 |

OC/N=C\C=C/CF:

| conformer | shape | relative energy (kcal/mol) |
| --- | --- | --- |
| 1 | H9-O1-C2-N3 27°; O1-C2-N3-C4 168°; N3-C4-C5-C6 -174°; C5-C6-C7-F8 -136° | 0.00 |
| 2 | H9-O1-C2-N3 -61°; O1-C2-N3-C4 -68°; N3-C4-C5-C6 -172°; C5-C6-C7-F8 -136° | 1.23 |
| 3 | H9-O1-C2-N3 60°; O1-C2-N3-C4 68°; N3-C4-C5-C6 175°; C5-C6-C7-F8 -1° | 1.95 |

CN(C)CC(=O)O/N=C\CCl:

| conformer | shape | relative energy (kcal/mol) |
| --- | --- | --- |
| 1 | C1-N2-C4-C5 66°; N2-C4-C5-O6 -1°; C4-C5-O7-N8 2°; C5-O7-N8-C9 -179°; N8-C9-C10-Cl11 180° | 0.00 |
| 2 | C1-N2-C4-C5 -64°; N2-C4-C5-O6 -6°; C4-C5-O7-N8 174°; C5-O7-N8-C9 172°; N8-C9-C10-Cl11 -175° | 0.52 |
| 3 | C1-N2-C4-C5 -72°; N2-C4-C5-O6 1°; C4-C5-O7-N8 2°; C5-O7-N8-C9 -180°; N8-C9-C10-Cl11 180° | 0.70 |
| 4 | C1-N2-C4-C5 -65°; N2-C4-C5-O6 139°; C4-C5-O7-N8 -179°; C5-O7-N8-C9 -175°; N8-C9-C10-Cl11 174° | 1.00 |

CC(=O)c1cnnc(OCc2nnc[nH]2)c1:

| conformer | shape | relative energy (kcal/mol) |
| --- | --- | --- |
| 1 | C1-C2-C4-C5 -180°; N7-C8-O9-C10 -7°; C8-O9-C10-C11 79°; O9-C10-C11-N12 106°; hydrogen bond N15-H···N7 2.19 Å | 0.00 |
| 2 | C1-C2-C4-C5 -1°; N7-C8-O9-C10 7°; C8-O9-C10-C11 -80°; O9-C10-C11-N12 -107°; hydrogen bond N15-H···N7 2.19 Å | 0.26 |

COc1ccc(CO/C=C/C(F)(F)F)cc1:

| conformer | shape | relative energy (kcal/mol) |
| --- | --- | --- |
| 1 | C1-O2-C3-C4 -179°; C5-C6-C7-O8 44°; C6-C7-O8-C9 74°; C7-O8-C9-C10 -2°; C9-C10-C11-F12 120° | 0.00 |
| 2 | C1-O2-C3-C4 -179°; C5-C6-C7-O8 145°; C6-C7-O8-C9 -73°; C7-O8-C9-C10 2°; C9-C10-C11-F12 0° | 0.06 |
| 3 | C1-O2-C3-C4 -180°; C5-C6-C7-O8 131°; C6-C7-O8-C9 179°; C7-O8-C9-C10 1°; C9-C10-C11-F12 0° | 0.27 |
| 4 | C1-O2-C3-C4 -2°; C5-C6-C7-O8 120°; C6-C7-O8-C9 -65°; C7-O8-C9-C10 177°; C9-C10-C11-F12 119° | 1.07 |

COc1ccc(CO/C=C\C(F)(F)F)cc1:

| conformer | shape | relative energy (kcal/mol) |
| --- | --- | --- |
| 1 | C1-O2-C3-C4 -1°; C5-C6-C7-O8 -42°; C6-C7-O8-C9 -67°; C7-O8-C9-C10 163°; C9-C10-C11-F12 65° | 0.00 |
| 2 | C1-O2-C3-C4 0°; C5-C6-C7-O8 -38°; C6-C7-O8-C9 -65°; C7-O8-C9-C10 167°; C9-C10-C11-F12 -56° | 0.01 |
| 3 | C1-O2-C3-C4 1°; C5-C6-C7-O8 134°; C6-C7-O8-C9 -63°; C7-O8-C9-C10 176°; C9-C10-C11-F12 -55° | 0.11 |
| 4 | C1-O2-C3-C4 -180°; C5-C6-C7-O8 47°; C6-C7-O8-C9 64°; C7-O8-C9-C10 -175°; C9-C10-C11-F12 -114° | 0.61 |
| 5 | C1-O2-C3-C4 180°; C5-C6-C7-O8 -136°; C6-C7-O8-C9 64°; C7-O8-C9-C10 -177°; C9-C10-C11-F12 4° | 0.65 |